## Tautomeric equilibria, computed (isolated molecules, 298.15 K, machine-learned potential, ±0.5 kcal/mol)

{"tautomer_a": "O=C(C=CO)Cc1ccc(Cl)cc1", "tautomer_b": "O=CCC(=O)Cc1ccc(Cl)cc1", "delta_h_a_to_b_kcal_per_mol": 4.0, "delta_g_a_to_b_kcal_per_mol": 2.7}
{"tautomer_a": "O=C(C=CO)Cc1ccc(Cl)cc1", "tautomer_b": "O=CCC(O)=Cc1ccc(Cl)cc1", "delta_h_a_to_b_kcal_per_mol": 10.1, "delta_g_a_to_b_kcal_per_mol": 9.4}
{"tautomer_a": "O=C(C=CO)Cc1ccc(Cl)cc1", "tautomer_b": "OC=CC(O)=Cc1ccc(Cl)cc1", "delta_h_a_to_b_kcal_per_mol": 12.3, "delta_g_a_to_b_kcal_per_mol": 12.2}
{"tautomer_a": "O=C(C=CO)Cc1ccc(Cl)cc1", "tautomer_b": "O=CC=C(O)Cc1ccc(Cl)cc1", "delta_h_a_to_b_kcal_per_mol": 0.0, "delta_g_a_to_b_kcal_per_mol": 0.1}
{"tautomer_a": "O=C(C=CO)Cc1ccco1", "tautomer_b": "O=CC=C(O)Cc1ccco1", "delta_h_a_to_b_kcal_per_mol": 0.2, "delta_g_a_to_b_kcal_per_mol": 0.3}
{"tautomer_a": "O=C(C=CO)Cc1ccco1", "tautomer_b": "OC=CC(O)=Cc1ccco1", "delta_h_a_to_b_kcal_per_mol": 7.7, "delta_g_a_to_b_kcal_per_mol": 8.1}
{"tautomer_a": "O=C(C=CO)Cc1ccco1", "tautomer_b": "O=CCC(O)=Cc1ccco1", "delta_h_a_to_b_kcal_per_mol": 7.2, "delta_g_a_to_b_kcal_per_mol": 6.5}
{"tautomer_a": "O=C(C=CO)Cc1ccco1", "tautomer_b": "O=CCC(=O)Cc1ccco1", "delta_h_a_to_b_kcal_per_mol": 3.5, "delta_g_a_to_b_kcal_per_mol": 2.4}
{"tautomer_a": "O=C(O)CC(=O)C=CO", "tautomer_b": "O=CCC(=O)C=C(O)O", "delta_h_a_to_b_kcal_per_mol": 8.0, "delta_g_a_to_b_kcal_per_mol": 7.5}
{"tautomer_a": "O=C(O)CC(=O)C=CO", "tautomer_b": "O=CCC(O)=CC(=O)O", "delta_h_a_to_b_kcal_per_mol": 1.4, "delta_g_a_to_b_kcal_per_mol": 0.7}
{"tautomer_a": "O=C(O)CC(=O)C=CO", "tautomer_b": "O=CC=C(O)CC(=O)O", "delta_h_a_to_b_kcal_per_mol": 1.1, "delta_g_a_to_b_kcal_per_mol": 0.6}
{"tautomer_a": "O=C(O)CC(=O)C=CO", "tautomer_b": "O=CCC(=O)CC(=O)O", "delta_h_a_to_b_kcal_per_mol": 3.4, "delta_g_a_to_b_kcal_per_mol": 1.8}
{"tautomer_a": "O=C(O)CC(O)=CC(=O)CCCO", "tautomer_b": "O=C(O)CC(=O)CC(O)=CCCO", "delta_h_a_to_b_kcal_per_mol": 9.5, "delta_g_a_to_b_kcal_per_mol": 9.9}
{"tautomer_a": "O=C(O)CC(O)=CC(=O)CCCO", "tautomer_b": "O=C(C=C(O)C=C(O)O)CCCO", "delta_h_a_to_b_kcal_per_mol": 10.1, "delta_g_a_to_b_kcal_per_mol": 10.9}
{"tautomer_a": "O=C(O)CC(O)=CC(=O)CCCO", "tautomer_b": "O=C(O)CC(=O)CC(=O)CCCO", "delta_h_a_to_b_kcal_per_mol": 1.9, "delta_g_a_to_b_kcal_per_mol": 1.4}
{"tautomer_a": "O=C(O)CC(O)=CC(=O)CCCO", "tautomer_b": "O=C(C=C(O)O)CC(=O)CCCO", "delta_h_a_to_b_kcal_per_mol": 7.7, "delta_g_a_to_b_kcal_per_mol": 7.7}
{"tautomer_a": "O=C(O)CC(O)=CC(=O)COc1ccccc1", "tautomer_b": "O=C(O)C=C(O)C=C(O)COc1ccccc1", "delta_h_a_to_b_kcal_per_mol": 0.9, "delta_g_a_to_b_kcal_per_mol": 1.7}
{"tautomer_a": "O=C(O)CC(O)=CC(=O)COc1ccccc1", "tautomer_b": "O=C(O)C=C(O)CC(=O)COc1ccccc1", "delta_h_a_to_b_kcal_per_mol": 0.1, "delta_g_a_to_b_kcal_per_mol": 0.4}
{"tautomer_a": "O=C(O)CC(O)=CC(=O)COc1ccccc1", "tautomer_b": "O=C(O)CC(=O)CC(=O)COc1ccccc1", "delta_h_a_to_b_kcal_per_mol": 1.7, "delta_g_a_to_b_kcal_per_mol": 1.2}
{"tautomer_a": "O=C(O)CC(O)=CC(=O)COc1ccccc1", "tautomer_b": "O=C(C=C(O)O)CC(O)=COc1ccccc1", "delta_h_a_to_b_kcal_per_mol": 15.0, "delta_g_a_to_b_kcal_per_mol": 15.5}
{"tautomer_a": "O=CC(O)=CC(=O)Cc1ccc([N+](=O)[O-])cc1", "tautomer_b": "O=CC(=O)C=C(O)Cc1ccc([N+](=O)[O-])cc1", "delta_h_a_to_b_kcal_per_mol": 0.4, "delta_g_a_to_b_kcal_per_mol": 0.4}
{"tautomer_a": "O=CC(O)=CC(=O)Cc1ccc([N+](=O)[O-])cc1", "tautomer_b": "O=CC(=O)CC(=O)Cc1ccc([N+](=O)[O-])cc1", "delta_h_a_to_b_kcal_per_mol": 4.3, "delta_g_a_to_b_kcal_per_mol": 3.4}
{"tautomer_a": "O=CC(O)=CC(=O)Cc1ccc([N+](=O)[O-])cc1", "tautomer_b": "O=CC(O)=CC(O)=Cc1ccc([N+](=O)[O-])cc1", "delta_h_a_to_b_kcal_per_mol": 4.0, "delta_g_a_to_b_kcal_per_mol": 4.1}
{"tautomer_a": "O=CC(O)=CC(=O)Cc1ccc([N+](=O)[O-])cc1", "tautomer_b": "O=CC(=O)CC(O)=Cc1ccc([N+](=O)[O-])cc1", "delta_h_a_to_b_kcal_per_mol": 10.1, "delta_g_a_to_b_kcal_per_mol": 9.8}
{"tautomer_a": "O=CCC(=O)C=C(O)B(O)O", "tautomer_b": "O=C(C=CO)C=C(O)B(O)O", "delta_h_a_to_b_kcal_per_mol": 2.6, "delta_g_a_to_b_kcal_per_mol": 3.1}
{"tautomer_a": "O=CCC(=O)C=C(O)B(O)O", "tautomer_b": "O=CCC(=O)CC(=O)B(O)O", "delta_h_a_to_b_kcal_per_mol": 7.2, "delta_g_a_to_b_kcal_per_mol": 6.8}
{"tautomer_a": "O=CCC(=O)C=C(O)B(O)O", "tautomer_b": "O=CC=C(O)C=C(O)B(O)O", "delta_h_a_to_b_kcal_per_mol": -1.8, "delta_g_a_to_b_kcal_per_mol": -0.7}
{"tautomer_a": "O=CCC(=O)C=C(O)B(O)O", "tautomer_b": "O=C(C=CO)CC(=O)B(O)O", "delta_h_a_to_b_kcal_per_mol": 9.0, "delta_g_a_to_b_kcal_per_mol": 9.4}
{"tautomer_a": "O=CCC(=O)C=C(O)[SiH3]", "tautomer_b": "O=C([SiH3])CC(=O)C=CO", "delta_h_a_to_b_kcal_per_mol": 1.2, "delta_g_a_to_b_kcal_per_mol": 1.9}
{"tautomer_a": "O=CCC(=O)C=C(O)[SiH3]", "tautomer_b": "O=CCC(O)=CC(=O)[SiH3]", "delta_h_a_to_b_kcal_per_mol": 2.5, "delta_g_a_to_b_kcal_per_mol": 2.2}
{"tautomer_a": "O=CCC(=O)C=C(O)[SiH3]", "tautomer_b": "O=CC=C(O)C=C(O)[SiH3]", "delta_h_a_to_b_kcal_per_mol": -1.5, "delta_g_a_to_b_kcal_per_mol": -0.3}
{"tautomer_a": "O=CCC(=O)C=C(O)[SiH3]", "tautomer_b": "O=C(C=CO)C=C(O)[SiH3]", "delta_h_a_to_b_kcal_per_mol": -1.3, "delta_g_a_to_b_kcal_per_mol": 0.4}